Effects of one substituent (calculated, isolated molecules, 298.15 K, machine-learned potential, ±0.5 kcal/mol):

Bond dissociation enthalpy:

substituent       molecule              product                         bond dissociation enthalpy (kcal/mol)
H                 COC(C)CO              [CH2]C(C)OC + [OH]              97.1
4-methoxyphenyl   COc1ccc(CC(CO)OC)cc1  [CH2]C(Cc1ccc(OC)cc1)OC + [OH]  96.1
cyanomethyl       COC(CO)CCC#N          [CH2]C(CCC#N)OC + [OH]          94.0
cyclobutyl        COC(CO)CC1CCC1        [CH2]C(CC1CCC1)OC + [OH]        95.3
hydroxy           COC(CO)CO             [CH2]C(CO)OC + [OH]             94.3
difluoromethyl    COC(CO)CC(F)F         [CH2]C(CC(F)F)OC + [OH]         95.3
trifluoromethoxy  COC(CO)COC(F)(F)F     [CH2]C(COC(F)(F)F)OC + [OH]     95.7
methylthio        COC(CO)CSC            [CH2]C(CSC)OC + [OH]            95.9

substituent      molecule                        product                                 bond dissociation enthalpy (kcal/mol)
hydroxymethyl    CC(CCCO)C(=O)N=[N+]=[N-]        [CH3] + [N-]=[N+]=NC(=O)[CH]CCCO        79.1
carbamoyl        CC(CCC(N)=O)C(=O)N=[N+]=[N-]    [CH3] + [N-]=[N+]=NC(=O)[CH]CCC(N)=O    82.7
cyclopropyl      CC(CCC1CC1)C(=O)N=[N+]=[N-]     [CH3] + [N-]=[N+]=NC(=O)[CH]CCC1CC1     81.8
tert-butyl       CC(CCC(C)(C)C)C(=O)N=[N+]=[N-]  [CH3] + CC(C)(C)CC[CH]C(=O)N=[N+]=[N-]  81.7
vinyl            C=CCCC(C)C(=O)N=[N+]=[N-]       C=CCC[CH]C(=O)N=[N+]=[N-] + [CH3]       82.3
trifluoromethyl  CC(CCC(F)(F)F)C(=O)N=[N+]=[N-]  [CH3] + [N-]=[N+]=NC(=O)[CH]CCC(F)(F)F  82.8
aminomethyl      CC(CCCN)C(=O)N=[N+]=[N-]        [CH3] + [N-]=[N+]=NC(=O)[CH]CCCN        81.7
H                CCC(C)C(=O)N=[N+]=[N-]          CC[CH]C(=O)N=[N+]=[N-] + [CH3]          82.0

Proton affinity:

substituent     molecule               product                    proton affinity (kcal/mol)
cyanomethyl     N#CCNC(=O)NCN          N#CCNC(=[OH+])NCN          217.5
hydroxymethyl   NCNC(=O)NCO            NCNC(=[OH+])NCO            224.2
nitro           NCNC(=O)N[N+](=O)[O-]  NCNC(=[OH+])N[N+](=O)[O-]  205.1
methoxymethyl   COCNC(=O)NCN           COCNC(=[OH+])NCN           227.6
difluoromethyl  NCNC(=O)NC(F)F         NCNC(=[OH+])NC(F)F         214.0
H               NCNC(N)=O              NCNC(N)=[OH+]              223.1
4-methylphenyl  Cc1ccc(NC(=O)NCN)cc1   Cc1ccc(NC(=[OH+])NCN)cc1   230.0
dihydroxyboryl  NCNC(=O)NB(O)O         NCNC(=[OH+])NB(O)O         216.0